# Calculated enthalpies of isomers (isolated molecules, 298.15 K)

## C7H9FO2 (±0.5 kcal/mol)

isomer	ΔH relative to the lowest isomer listed (kcal/mol)
CC(=O)C/C=C\C(=O)CF	0.0
C=CCC(=O)C(=O)CCF	5.7
C=C(C)CC(=O)C(=O)CF	6.1

## C5H8N2O3 (±0.2 kcal/mol)

isomer	ΔH relative to the lowest isomer listed (kcal/mol)
N/C=N\OC(=O)C[C@H]1CO1	0.0
N/C=N/OC(=O)C[C@H]1CO1	5.0

## C6H10O3S (±0.2 kcal/mol)

isomer	ΔH relative to the lowest isomer listed (kcal/mol)
CS[C@H]1C(=O)OC[C@@H]1CO	0.0
CS[C@H]1C(=O)OC[C@H]1CO	0.2

## C14H12O (±0.7 kcal/mol)

isomer	ΔH relative to the lowest isomer listed (kcal/mol)
C1=C[C@H]2C(=C1)C=C[C@@H]2Oc1ccccc1	0.0
c1ccc([C@H]2[C@H]3[C@@H](c4ccco4)[C@@H]23)cc1	22.0

## C4H4BrCl (±0.3 kcal/mol)

isomer	ΔH relative to the lowest isomer listed (kcal/mol)
Cl/C=C\C=C/Br	0.0
C=C(Cl)/C=C/Br	0.3
ClCC=C=CBr	17.2
C#C[C@H](Br)CCl	17.6
Cl[C@H]1[C@H]2[C@H](Br)[C@@H]12	26.8

## C11H10FNO3 (±0.7 kcal/mol)

isomer	ΔH relative to the lowest isomer listed (kcal/mol)
O=C(O)C[C@H]1C(=O)N[C@H]1c1ccc(F)cc1	0.0
CC(=O)O[C@H]1C(=O)N[C@H]1c1ccc(F)cc1	10.8

## C11H19NOS (±0.2 kcal/mol)

isomer	ΔH relative to the lowest isomer listed (kcal/mol)
CC(C)[C@H]1CCN[C@H]2CSC[C@@H]3O[C@]231	0.0
CC(C)[C@H]1CCN[C@H]2CSC[C@H]3O[C@]321	0.4
CC(C)[C@H]1CCN[C@H]2CSC[C@H]3O[C@@]321	43.7
CC(C)[C@H]1CCN[C@@H]2CSC[C@H]3O[C@]231	63.6

## C11H17BBrNO4 (±0.3 kcal/mol)

isomer	ΔH relative to the lowest isomer listed (kcal/mol)
N#C[C@]1(B(O)O)OCC[C@H]2CC[C@](Br)(CCO)[C@H]21	0.0
N#C[C@]1(B(O)O)OCC[C@H]2CC[C@@](Br)(CCO)[C@@H]21	0.5
N#C[C@]1(B(O)O)OCC[C@@H]2CC[C@](Br)(CCO)[C@@H]21	2.5
N#C[C@]1(B(O)O)OCC[C@@H]2CC[C@](Br)(CCO)[C@H]21	4.4